Electron affinities of radicals (calculated, isolated molecules, 298.15 K, machine-learned potential, ±2 kJ/mol):

| radical | anion | electron affinity (kJ/mol) |
| --- | --- | --- |
| [NH]c1ccc(C(=O)O)nc1 | [NH-]c1ccc(C(=O)O)nc1 | 266 |
| Nc1ccc(C([O])=O)nc1 | Nc1ccc(C(=O)[O-])nc1 | 325 |